A relaxed molecule: calculated positions (Å); atoms in the order of the SMILES, hydrogens last

atom x y z
C1 1.439 -0.387 -2.156
O2 1.677 0.880 -1.518
P3 1.435 1.082 0.006
O4 1.604 2.450 0.459
O5 2.344 -0.020 0.658
C6 2.466 -0.039 2.088
O7 -0.018 0.474 0.311
C8 -1.128 1.287 0.202
C9 -2.343 0.756 0.268
C10 -2.586 -0.708 0.437
C11 -2.375 -1.542 -0.804
O12 -1.930 -1.138 -1.848
H13 1.793 -0.279 -3.175
H14 1.999 -1.169 -1.649
H15 0.376 -0.611 -2.150
H16 2.760 0.944 2.448
H17 1.520 -0.333 2.538
H18 3.230 -0.770 2.321
H19 -0.923 2.342 0.092
H20 -3.181 1.428 0.175
H21 -1.913 -1.134 1.189
H22 -3.597 -0.908 0.795
H23 -2.649 -2.606 -0.688

Bonds of each atom but hydrogen, with their lengths:
C1: O2 1.438, H13 1.084, H14 1.087, H15 1.086
O2: C1 1.438, P3 1.556
P3: O2 1.556, O4 1.451, O5 1.570, O7 1.604
O4: P3 1.451
O5: P3 1.570, C6 1.435
C6: O5 1.435, H16 1.087, H17 1.088, H18 1.083
O7: P3 1.604, C8 1.380
C8: O7 1.380, C9 1.328, H19 1.080
C9: C8 1.328, C10 1.494, H20 1.078
C10: C9 1.494, C11 1.510, H21 1.095, H22 1.091
C11: C10 1.510, O12 1.205, H23 1.105
O12: C11 1.205

Double bonds: P3=O4, C8=C9, C11=O12

SMILES: COP(=O)(OC)O/C=C\CC=O